A relaxed molecule: computed positions (Å); atoms in no particular order

atom x y z
H1 1.572 0.597 1.387
C2 -2.945 -0.636 1.065
H3 1.508 1.085 -1.557
F4 2.776 0.393 -0.211
C5 1.835 -0.172 0.663
C6 -2.232 -0.006 0.320
H7 2.327 -1.002 1.163
H8 0.970 -1.339 -0.893
H9 -1.862 1.587 -1.084
C10 0.633 -0.638 -0.127
C11 -0.117 0.483 -0.773
C12 -1.416 0.755 -0.558
O13 0.566 1.253 -1.659
H14 -3.577 -1.187 1.717
H15 -0.037 -1.172 0.545

SMILES: C#C/C=C(/O)CCF